# Bonds broken and formed (computed, gas phase, 298.15 K, bond dissociation enthalpies in kJ/mol, ±2 kJ/mol)

CCNC(=O)NCCO + bromine, BrBr -> CCNC(=O)NBr + OCCBr: ΔH 60 kJ/mol
  broken: N-C in CCNC(=O)NCCO 388, Br-Br in bromine, BrBr 192
  formed: N-Br in CCNC(=O)NBr 217, C-Br in OCCBr 303

CCNC(=O)NCCl + ammonia, N -> CCNC(N)=O + NCCl: ΔH 4 kJ/mol
  broken: C-N in CCNC(=O)NCCl 394, N-H in ammonia, N 449
  formed: C-N in CCNC(N)=O 404, N-H in NCCl 435

CN(C)NC(N)=O + bromine, BrBr -> hydrogen bromide, Br + CN(C)NC(=O)NBr: ΔH 69 kJ/mol
  broken: H-N in CN(C)NC(N)=O 466, Br-Br in bromine, BrBr 192
  formed: H-Br in hydrogen bromide, Br 365, N-Br in CN(C)NC(=O)NBr 224